A relaxed molecule: calculated positions (Å); atoms in the order of the SMILES, hydrogens last

{"atoms": ["N", "C", "Br", "C", "S", "H", "H", "H", "H", "H", "H"],
 "positions": [[1.119, 0.795, 0.666], [0.669, -0.317, -0.051], [0.73, -0.076, -2.078], [-0.75, -0.71, 0.308], [-1.958, 0.628, 0.168], [0.486, 1.579, 0.583], [2.059, 1.069, 0.429], [1.344, -1.158, 0.064], [-0.759, -0.992, 1.361], [-1.066, -1.562, -0.286], [-1.875, 0.744, -1.163]]}

SMILES: N[C@H](Br)CS